# Computed bond dissociation enthalpy by substituent (gas phase, 298.15 K, from a machine-learned potential, ±0.019 eV)

substituent,molecule,product,bond dissociation enthalpy (eV)
tert-butyl,C#CCCC(C)C(C)(C)C,C#C[CH2] + [CH2]C(C)C(C)(C)C,3.352
bromo,C#CCCC(C)Br,C#C[CH2] + [CH2]C(C)Br,3.352
methylsulfonyl,C#CCCC(C)S(C)(=O)=O,C#C[CH2] + [CH2]C(C)S(C)(=O)=O,3.369
methylthio,C#CCCC(C)SC,C#C[CH2] + [CH2]C(C)SC,3.378
isopropyl,C#CCCC(C)C(C)C,C#C[CH2] + [CH2]C(C)C(C)C,3.386
mercapto,C#CCCC(C)S,C#C[CH2] + [CH2]C(C)S,3.394
aminomethyl,C#CCCC(C)CN,C#C[CH2] + [CH2]C(C)CN,3.399
phosphono,C#CCCC(C)P(=O)(O)O,C#C[CH2] + [CH2]C(C)P(=O)(O)O,3.400
ethyl,C#CCCC(C)CC,C#C[CH2] + [CH2]C(C)CC,3.400
H,C#CCCCC,C#C[CH2] + [CH2]CC,3.405
methyl,C#CCCC(C)C,C#C[CH2] + [CH2]C(C)C,3.408
benzyl,C#CCCC(C)Cc1ccccc1,C#C[CH2] + [CH2]C(C)Cc1ccccc1,3.416
hydroxymethyl,C#CCCC(C)CO,C#C[CH2] + [CH2]C(C)CO,3.427
chloro,C#CCCC(C)Cl,C#C[CH2] + [CH2]C(C)Cl,3.431
dimethylamino,C#CCCC(C)N(C)C,C#C[CH2] + [CH2]C(C)N(C)C,3.431
acetamido,C#CCCC(C)NC(C)=O,C#C[CH2] + [CH2]C(C)NC(C)=O,3.437
cyclopropyl,C#CCCC(C)C1CC1,C#C[CH2] + [CH2]C(C)C1CC1,3.438
formyl,C#CCCC(C)C=O,C#C[CH2] + [CH2]C(C)C=O,3.439
trifluoromethyl,C#CCCC(C)C(F)(F)F,C#C[CH2] + [CH2]C(C)C(F)(F)F,3.441
amino,C#CCCC(C)N,C#C[CH2] + [CH2]C(C)N,3.448
vinyl,C#CCCC(C)C=C,C#C[CH2] + [CH2]C(C)C=C,3.452
hydroxy,C#CCCC(C)O,C#C[CH2] + [CH2]C(C)O,3.459
carboxy,C#CCCC(C)C(=O)O,C#C[CH2] + [CH2]C(C)C(=O)O,3.459
phenyl,C#CCCC(C)c1ccccc1,C#C[CH2] + [CH2]C(C)c1ccccc1,3.462
methoxycarbonyl,C#CCCC(C)C(=O)OC,C#C[CH2] + [CH2]C(C)C(=O)OC,3.463
nitrooxy,C#CCCC(C)O[N+](=O)[O-],C#C[CH2] + [CH2]C(C)O[N+](=O)[O-],3.468
dimethoxyphosphoryloxy,C#CCCC(C)OP(=O)(OC)OC,C#C[CH2] + [CH2]C(C)OP(=O)(OC)OC,3.469
ethynyl,C#CCCC(C)C#C,C#C[CH2] + C#CC([CH2])C,3.471
acetoxy,C#CCCC(C)OC(C)=O,C#C[CH2] + [CH2]C(C)OC(C)=O,3.475
fluoro,C#CCCC(C)F,C#C[CH2] + [CH2]C(C)F,3.482
acetyl,C#CCCC(C)C(C)=O,C#C[CH2] + [CH2]C(C)C(C)=O,3.482
nitro,C#CCCC(C)[N+](=O)[O-],C#C[CH2] + [CH2]C(C)[N+](=O)[O-],3.482
nitrosooxy,C#CCCC(C)ON=O,C#C[CH2] + [CH2]C(C)ON=O,3.483
methoxy,C#CCCC(C)OC,C#C[CH2] + [CH2]C(C)OC,3.495
methylperoxy,C#CCCC(C)OOC,C#C[CH2] + [CH2]C(C)OOC,3.496
cyano,C#CCCC(C)C#N,C#C[CH2] + [CH2]C(C)C#N,3.500
carbamoyl,C#CCCC(C)C(N)=O,C#C[CH2] + [CH2]C(C)C(N)=O,3.513

substituent,molecule,product,bond dissociation enthalpy (eV)
dimethylamino,CN(C)c1ccc(N(C)C)nn1,CN(C)c1[c]cc(N(C)C)nn1 + [H],4.709
tert-butyl,CN(C)c1ccc(C(C)(C)C)nn1,CN(C)c1c[c]c(C(C)(C)C)nn1 + [H],4.744
phenyl,CN(C)c1ccc(-c2ccccc2)nn1,CN(C)c1c[c]c(-c2ccccc2)nn1 + [H],4.746
isopropyl,CC(C)c1ccc(N(C)C)nn1,CC(C)c1[c]cc(N(C)C)nn1 + [H],4.767
vinyl,C=Cc1ccc(N(C)C)nn1,C=Cc1[c]cc(N(C)C)nn1 + [H],4.768
methyl,Cc1ccc(N(C)C)nn1,Cc1[c]cc(N(C)C)nn1 + [H],4.779
ethyl,CCc1ccc(N(C)C)nn1,CCc1[c]cc(N(C)C)nn1 + [H],4.781
amino,CN(C)c1ccc(N)nn1,CN(C)c1c[c]c(N)nn1 + [H],4.784
cyclopropyl,CN(C)c1ccc(C2CC2)nn1,CN(C)c1c[c]c(C2CC2)nn1 + [H],4.798
aminomethyl,CN(C)c1ccc(CN)nn1,CN(C)c1c[c]c(CN)nn1 + [H],4.803
benzyl,CN(C)c1ccc(Cc2ccccc2)nn1,CN(C)c1c[c]c(Cc2ccccc2)nn1 + [H],4.808
H,CN(C)c1cccnn1,CN(C)c1c[c]cnn1 + [H],4.808
hydroxymethyl,CN(C)c1ccc(CO)nn1,CN(C)c1c[c]c(CO)nn1 + [H],4.816
mercapto,CN(C)c1ccc(S)nn1,CN(C)c1c[c]c(S)nn1 + [H],4.820
methylthio,CSc1ccc(N(C)C)nn1,CSc1[c]cc(N(C)C)nn1 + [H],4.823
ethynyl,C#Cc1ccc(N(C)C)nn1,C#Cc1[c]cc(N(C)C)nn1 + [H],4.842
bromo,CN(C)c1ccc(Br)nn1,CN(C)c1c[c]c(Br)nn1 + [H],4.864
cyano,CN(C)c1ccc(C#N)nn1,CN(C)c1c[c]c(C#N)nn1 + [H],4.870
chloro,CN(C)c1ccc(Cl)nn1,CN(C)c1c[c]c(Cl)nn1 + [H],4.871
trifluoromethyl,CN(C)c1ccc(C(F)(F)F)nn1,CN(C)c1c[c]c(C(F)(F)F)nn1 + [H],4.871
acetoxy,CC(=O)Oc1ccc(N(C)C)nn1,CC(=O)Oc1[c]cc(N(C)C)nn1 + [H],4.872
methoxy,COc1ccc(N(C)C)nn1,COc1[c]cc(N(C)C)nn1 + [H],4.874
hydroxy,CN(C)c1ccc(O)nn1,CN(C)c1c[c]c(O)nn1 + [H],4.882
fluoro,CN(C)c1ccc(F)nn1,CN(C)c1c[c]c(F)nn1 + [H],4.884
acetamido,CC(=O)Nc1ccc(N(C)C)nn1,CC(=O)Nc1[c]cc(N(C)C)nn1 + [H],4.886
methoxycarbonyl,COC(=O)c1ccc(N(C)C)nn1,COC(=O)c1[c]cc(N(C)C)nn1 + [H],4.901
formyl,CN(C)c1ccc(C=O)nn1,CN(C)c1c[c]c(C=O)nn1 + [H],4.909
acetyl,CC(=O)c1ccc(N(C)C)nn1,CC(=O)c1[c]cc(N(C)C)nn1 + [H],4.913
nitro,CN(C)c1ccc([N+](=O)[O-])nn1,CN(C)c1c[c]c([N+](=O)[O-])nn1 + [H],4.921
carbamoyl,CN(C)c1ccc(C(N)=O)nn1,CN(C)c1c[c]c(C(N)=O)nn1 + [H],4.942
methylsulfonyl,CN(C)c1ccc(S(C)(=O)=O)nn1,CN(C)c1c[c]c(S(C)(=O)=O)nn1 + [H],4.943
carboxy,CN(C)c1ccc(C(=O)O)nn1,CN(C)c1c[c]c(C(=O)O)nn1 + [H],4.951

substituent,molecule,product,bond dissociation enthalpy (eV)
H,SN1CCNCC1,SN1C[CH]NCC1 + [H],3.931
methyl,CN1CCN(S)CC1,CN1[CH]CN(S)CC1 + [H],3.947
phenyl,SN1CCN(c2ccccc2)CC1,SN1C[CH]N(c2ccccc2)CC1 + [H],3.963
tert-butyl,CC(C)(C)N1CCN(S)CC1,CC(C)(C)N1[CH]CN(S)CC1 + [H],3.995
vinyl,C=CN1CCN(S)CC1,C=CN1[CH]CN(S)CC1 + [H],3.998
carbamoyl,NC(=O)N1CCN(S)CC1,NC(=O)N1[CH]CN(S)CC1 + [H],4.008
aminomethyl,NCN1CCN(S)CC1,NCN1[CH]CN(S)CC1 + [H],4.016
ethyl,CCN1CCN(S)CC1,CCN1[CH]CN(S)CC1 + [H],4.036
dimethylamino,CN(C)N1CCN(S)CC1,CN(C)N1[CH]CN(S)CC1 + [H],4.039
acetyl,CC(=O)N1CCN(S)CC1,CC(=O)N1[CH]CN(S)CC1 + [H],4.041
hydroxymethyl,OCN1CCN(S)CC1,OCN1[CH]CN(S)CC1 + [H],4.052
isopropyl,CC(C)N1CCN(S)CC1,CC(C)N1[CH]CN(S)CC1 + [H],4.056
cyclopropyl,SN1CCN(C2CC2)CC1,SN1C[CH]N(C2CC2)CC1 + [H],4.058
benzyl,SN1CCN(Cc2ccccc2)CC1,SN1C[CH]N(Cc2ccccc2)CC1 + [H],4.061
methylthio,CSN1CCN(S)CC1,CSN1[CH]CN(S)CC1 + [H],4.070
amino,NN1CCN(S)CC1,NN1[CH]CN(S)CC1 + [H],4.071
methoxycarbonyl,COC(=O)N1CCN(S)CC1,COC(=O)N1[CH]CN(S)CC1 + [H],4.091
nitro,O=[N+]([O-])N1CCN(S)CC1,O=[N+]([O-])N1[CH]CN(S)CC1 + [H],4.095
ethynyl,C#CN1CCN(S)CC1,C#CN1[CH]CN(S)CC1 + [H],4.099
acetoxy,CC(=O)ON1CCN(S)CC1,CC(=O)ON1[CH]CN(S)CC1 + [H],4.107
mercapto,SN1CCN(S)CC1,SN1[CH]CN(S)CC1 + [H],4.111
acetamido,CC(=O)NN1CCN(S)CC1,CC(=O)NN1[CH]CN(S)CC1 + [H],4.119
carboxy,O=C(O)N1CCN(S)CC1,O=C(O)N1[CH]CN(S)CC1 + [H],4.124
methylsulfonyl,CS(=O)(=O)N1CCN(S)CC1,CS(=O)(=O)N1[CH]CN(S)CC1 + [H],4.145
cyano,N#CN1CCN(S)CC1,N#CN1[CH]CN(S)CC1 + [H],4.158
methoxy,CON1CCN(S)CC1,CON1[CH]CN(S)CC1 + [H],4.172
hydroxy,ON1CCN(S)CC1,ON1[CH]CN(S)CC1 + [H],4.180
trifluoromethyl,FC(F)(F)N1CCN(S)CC1,FC(F)(F)N1[CH]CN(S)CC1 + [H],4.181
formyl,O=CN1CCN(S)CC1,O=CN1[CH]CN(S)CC1 + [H],4.205
fluoro,FN1CCN(S)CC1,FN1[CH]CN(S)CC1 + [H],4.225